Reaction enthalpies from bond strengths, computed (gas phase, 298.15 K, bond dissociation enthalpies in kJ/mol, from a machine-learned potential, ±3 kJ/mol)

Cc1ccc(CCC(Cl)C(F)(F)F)cc1 + ammonia, N -> NC(F)(F)F + Cc1ccc(CCCCl)cc1
Broken: C-C in Cc1ccc(CCC(Cl)C(F)(F)F)cc1 398.8, N-H in ammonia, N 448.6
Formed: C-N in NC(F)(F)F 436.3, C-H in Cc1ccc(CCCCl)cc1 410.1
ΔH = 847.4 - 846.4 = 1.0 kJ/mol